**Geometry, calculated (gas phase, Å, at the energy minimum)**

**CSC[C@H](N)CC#N, C5H10N2S**

18
C5H10N2S
H 0.1615 1.9030 -3.3014
H 0.6716 -0.6171 -0.3818
C -0.1087 -0.3839 0.3540
C 0.4565 -0.6968 1.7423
H 0.4553 1.6970 0.5160
C -0.4279 1.1018 0.2776
H -1.2084 1.3348 1.0032
H -0.2938 -0.4613 2.4974
C 0.4117 1.5088 -2.3197
N -1.3284 -1.1484 0.1618
H -1.7620 -0.8770 -0.7123
H 1.2133 2.1082 -1.8924
H 1.3481 -0.1006 1.9363
S -1.0782 1.6411 -1.3158
H -1.1285 -2.1395 0.1116
H 0.7364 0.4772 -2.4301
C 0.8087 -2.1110 1.8575
N 1.0728 -3.2361 1.8958

Rotational constants (GHz): 4.159, 0.735, 0.723

**C[Si](C)(C)[C@H]1CSCN1C(N)=O, C7H16N2OSSi**

28
C7H16N2OSSi
H -0.9884 -1.4562 2.0438
C -0.6783 1.4748 1.2786
C -1.8370 -1.3784 -1.1687
H 2.4421 2.2334 0.6007
H -2.5888 -0.7943 -0.6452
C 0.3988 1.1677 -1.6521
H -0.6728 1.2878 -1.7983
H -1.7501 -1.0005 -2.1893
Si -0.1895 -1.3315 -0.2999
H 1.0939 3.3335 0.9889
H -2.1770 -2.4138 -1.2383
H -0.4979 -3.0441 1.4385
N -0.7980 2.5052 2.1834
N 0.5787 1.3034 0.7283
C 0.6995 0.3593 -0.3863
H 1.7647 0.1022 -0.4162
O -1.6190 0.7532 0.9966
H 0.0100 2.7449 2.7291
H 0.7262 -1.8787 1.9309
H -1.6596 2.4623 2.6992
C -0.2466 -1.9818 1.4466
C 0.9701 -2.4305 -1.2877
H 1.1018 -2.0609 -2.3068
H 1.9578 -2.4935 -0.8275
H 0.8405 0.7139 -2.5367
S 1.1519 2.8071 -1.3739
H 0.5732 -3.4446 -1.3589
C 1.3939 2.4599 0.4214

Rotational constants (GHz): 0.983, 0.588, 0.454

**CC(=O)C/C=C/C=C/C=C\[S@](C)=O, C10H14O2S**

27
C10H14O2S
C 0.1747 -1.1089 -0.3595
H -0.7599 3.3398 -3.8548
H 2.2725 1.5269 -2.6512
H -0.2516 2.6063 -2.3066
H -2.2543 -0.1120 4.2482
C 0.9465 -0.1326 -2.4774
H -1.1142 -2.8549 1.1028
C -0.6442 -2.0888 1.7123
H 1.4423 0.6332 -0.5846
C -1.7048 -0.6589 5.0108
C 1.6652 0.8939 -3.2990
O 0.4869 0.0353 3.7248
C 0.6400 1.7354 -4.0472
H -2.2600 -1.5309 5.3505
S -0.1302 -1.1778 4.3080
H 0.4042 -0.8953 -3.0268
C 0.1082 -1.0871 0.9870
C 0.9053 -0.1320 -1.1364
H 2.3008 0.4149 -4.0427
H 0.8508 3.6639 -3.1732
H -0.3483 -1.8869 -0.9081
H 0.6112 -0.3155 1.5520
C -0.8334 -2.1913 3.0393
H -1.4008 -3.0190 3.4495
O 0.2902 1.4430 -5.1682
C 0.0703 2.9125 -3.3019
H -1.4672 -0.0130 5.8524

Rotational constants (GHz): 1.865, 0.183, 0.176

**CC(=O)C/C=C/C=C\C=C/[S@](C)=O, C10H14O2S**

27
C10H14O2S
H -1.1053 0.1638 0.1189
H -0.0375 0.0937 2.9789
C 0.9243 -1.6371 -0.5094
C 0.5703 -1.8933 -2.9524
C 2.9154 -1.6817 -4.1553
O -0.1637 2.6735 3.6199
H 1.2252 -1.3308 1.5328
H 1.7732 -2.3073 -0.5466
C -0.6870 0.3728 2.1578
C -1.2922 2.5831 3.1939
C 0.6114 -1.0738 0.6775
H -2.5267 0.8777 3.1251
C -1.7788 1.3383 2.4691
S 1.9907 -2.9174 -3.2317
C -2.3045 3.6859 3.3620
O 1.5753 -3.9473 -4.2121
H 2.3198 -1.3739 -5.0124
H -0.7039 -0.8340 -1.7087
H -2.3156 1.6367 1.5662
H -0.0222 -1.7321 -3.8461
C 0.2047 -1.4219 -1.7488
H -1.8954 4.4692 3.9917
H -2.5602 4.0973 2.3850
H 3.8339 -2.1596 -4.4877
H 3.1364 -0.8380 -3.5042
C -0.4640 -0.1383 0.9387
H -3.2235 3.2944 3.7980

Rotational constants (GHz): 2.472, 0.163, 0.162